## Reaction enthalpies from bond strengths, calculated (isolated molecules, 298.15 K, bond dissociation enthalpies in kJ/mol, ±2 kJ/mol)

SCCCCC1CC1 + [H][H] (hydrogen) → CCS + CCC1CC1 (ethylcyclopropane); broken C-C in SCCCCC1CC1 368.4, H-H in [H][H] (hydrogen) 435.4; formed C-H in CCS 421.1, C-H in CCC1CC1 (ethylcyclopropane) 424.2; ΔH 803.8 - 845.3 = -41.5 kJ/mol

C=Cc1ccc(S)cn1 + F (hydrogen fluoride) → C=CF + Sc1cccnc1 (3-mercaptopyridine); broken C-C in C=Cc1ccc(S)cn1 474.3, F-H in F (hydrogen fluoride) 570.3; formed C-F in C=CF 519.4, C-H in Sc1cccnc1 (3-mercaptopyridine) 452.4; ΔH 1044.6 - 971.8 = 72.8 kJ/mol